## Computed conformers (isolated molecules, atoms numbered as in the SMILES, hydrogens last, machine-learned potential, ±0.4 kJ/mol)

### C1N[C@H]2CC[C@H]3CN[C@@]32N1

conformer: shape, ΔE (kJ/mol)
1: differs in other angles, 0.00
2: differs in other angles, 2.65
3: differs in other angles, 14.38
4: differs in other angles, 24.28

### FC(F)(F)[C@H]1NC[C@H]1CS[C@H]1CCCc2nonc2C1

1: F1-C2-C5-N6 69°; C7-C8-C9-S10 -70°; C8-C9-S10-C11 176°; C9-S10-C11-C12 163°, 0.00
2: F1-C2-C5-N6 -53°; C7-C8-C9-S10 -175°; C8-C9-S10-C11 -147°; C9-S10-C11-C12 172°, 0.82
3: F1-C2-C5-N6 -51°; C7-C8-C9-S10 -77°; C8-C9-S10-C11 171°; C9-S10-C11-C12 -66°, 1.97
4: F1-C2-C5-N6 66°; C7-C8-C9-S10 -174°; C8-C9-S10-C11 -170°; C9-S10-C11-C12 76°, 3.28
5: F1-C2-C5-N6 -172°; C7-C8-C9-S10 -68°; C8-C9-S10-C11 -71°; C9-S10-C11-C12 113°, 4.29

### FC(F)(F)[C@H]1NC[C@@H]1CS[C@H]1CCCc2nonc2C1

1: F1-C2-C5-N6 -53°; C7-C8-C9-S10 -161°; C8-C9-S10-C11 -53°; C9-S10-C11-C12 172°, 0.00
2: F1-C2-C5-N6 67°; C7-C8-C9-S10 68°; C8-C9-S10-C11 62°; C9-S10-C11-C12 144°, 6.54
3: F1-C2-C5-N6 -175°; C7-C8-C9-S10 74°; C8-C9-S10-C11 -176°; C9-S10-C11-C12 161°, 6.75
4: F1-C2-C5-N6 -174°; C7-C8-C9-S10 -169°; C8-C9-S10-C11 173°; C9-S10-C11-C12 64°, 10.28
5: F1-C2-C5-N6 -54°; C7-C8-C9-S10 74°; C8-C9-S10-C11 178°; C9-S10-C11-C12 -73°, 11.31

### FC(F)(F)[C@H]1NC[C@@H]1CS[C@@H]1CCCc2nonc2C1

1: F1-C2-C5-N6 -174°; C7-C8-C9-S10 -168°; C8-C9-S10-C11 178°; C9-S10-C11-C12 -161°, 0.00
2: F1-C2-C5-N6 -55°; C7-C8-C9-S10 90°; C8-C9-S10-C11 -70°; C9-S10-C11-C12 -149°, 1.79
3: F1-C2-C5-N6 -174°; C7-C8-C9-S10 72°; C8-C9-S10-C11 64°; C9-S10-C11-C12 176°, 4.16
4: F1-C2-C5-N6 -173°; C7-C8-C9-S10 -160°; C8-C9-S10-C11 -57°; C9-S10-C11-C12 -66°, 4.45
5: F1-C2-C5-N6 65°; C7-C8-C9-S10 87°; C8-C9-S10-C11 -73°; C9-S10-C11-C12 -61°, 6.57

### Cc1ccc([C@H]2C=C(N(C)C)C2)cc1

1: C4-C5-C6-C7 139°; C7-C8-N9-C10 12°, 0.00
2: C4-C5-C6-C7 -32°; C7-C8-N9-C10 149°, 0.00
3: C4-C5-C6-C7 -30°; C7-C8-N9-C10 148°, 0.06
4: C4-C5-C6-C7 -40°; C7-C8-N9-C10 -149°, 0.84
5: C4-C5-C6-C7 149°; C7-C8-N9-C10 -150°, 1.01

### NCC[C@H](CO)c1ccc(N)cc1

1: H14-N1-C2-C3 68°; N1-C2-C3-C4 62°; C2-C3-C4-C5 -175°; C3-C4-C5-O6 177°; C4-C5-O6-H23 51°, 0.00
2: H14-N1-C2-C3 67°; N1-C2-C3-C4 61°; C2-C3-C4-C5 -175°; C3-C4-C5-O6 177°; C4-C5-O6-H23 52°, 0.34
3: H14-N1-C2-C3 -174°; N1-C2-C3-C4 -52°; C2-C3-C4-C5 -47°; C3-C4-C5-O6 80°; C4-C5-O6-H23 -20°; hydrogen bond O6-H···N1 1.92 Å, 0.77
4: H14-N1-C2-C3 179°; N1-C2-C3-C4 -180°; C2-C3-C4-C5 -174°; C3-C4-C5-O6 -64°; C4-C5-O6-H23 -61°, 5.02
5: H14-N1-C2-C3 -171°; N1-C2-C3-C4 -58°; C2-C3-C4-C5 -60°; C3-C4-C5-O6 177°; C4-C5-O6-H23 52°, 5.81